**Vibrations of Nc1ccc(C(=O)O)c2nnccc12, C9H7N3O2, calculated (isolated molecules, harmonic)**

Frequencies (harmonic, cm-1): 76, 95, 138, 183, 225, 275, 302, 320, 360, 403, 406, 472, 489, 546, 566, 579, 608, 658, 679, 751, 759, 768, 828, 842, 854, 870, 895, 986, 996, 1008, 1067, 1081, 1124, 1163, 1191, 1210, 1239, 1303, 1322, 1356, 1424, 1443, 1478, 1502, 1538, 1600, 1628, 1650, 1676, 1804, 3182, 3197, 3211, 3219, 3334, 3575, 3677
Zero-point energy: 407.5 kJ/mol
Entropy at 298.15 K (vibrations below 60 cm^-1 counted as 60): 424.2 J/(mol K)
Rotational constants (GHz): 1.058, 0.668, 0.410